Effects of one substituent (computed, gas phase, 298.15 K, machine-learned potential, ±0.4 kcal/mol):

**Bond dissociation enthalpy**

substituent	molecule	product	bond dissociation enthalpy (kcal/mol)
methoxycarbonyl	C#CCCc1cccc(C(=O)OC)c1	C#CC[CH2] + COC(=O)c1c[c]ccc1	104.0
bromo	C#CCCc1cccc(Br)c1	C#CC[CH2] + Brc1c[c]ccc1	103.8
hydroxymethyl	C#CCCc1cccc(CO)c1	C#CC[CH2] + OCc1c[c]ccc1	103.6
methylsulfonyl	C#CCCc1cccc(S(C)(=O)=O)c1	C#CC[CH2] + CS(=O)(=O)c1c[c]ccc1	104.7
ethyl	C#CCCc1cccc(CC)c1	C#CC[CH2] + CCc1c[c]ccc1	103.5
phenyl	C#CCCc1cccc(-c2ccccc2)c1	C#CC[CH2] + [c]1cccc(-c2ccccc2)c1	103.8
acetamido	C#CCCc1cccc(NC(C)=O)c1	C#CC[CH2] + CC(=O)Nc1c[c]ccc1	103.8
aminomethyl	C#CCCc1cccc(CN)c1	C#CC[CH2] + NCc1c[c]ccc1	103.6
cyclopropyl	C#CCCc1cccc(C2CC2)c1	C#CC[CH2] + [c]1cccc(C2CC2)c1	103.6
acetyl	C#CCCc1cccc(C(C)=O)c1	C#CC[CH2] + CC(=O)c1c[c]ccc1	103.9
hydroxy	C#CCCc1cccc(O)c1	C#CC[CH2] + Oc1c[c]ccc1	103.7
H	C#CCCc1ccccc1	C#CC[CH2] + [c]1ccccc1	103.6

**Deprotonation enthalpy**

substituent	molecule	product	deprotonation enthalpy (kcal/mol)
methoxycarbonyl	COC(=O)C(C)O	COC(=O)[C-](C)O	372.0
methylsulfonyl	CC(O)S(C)(=O)=O	C[C-](O)S(C)(=O)=O	373.1
formyl	CC(O)C=O	C[C-](O)C=O	360.1
carbamoyl	CC(O)C(N)=O	C[C-](O)C(N)=O	375.4
nitro	CC(O)[N+](=O)[O-]	C[C-](O)[N+](=O)[O-]	349.6
carboxy	lactic acid, CC(O)C(=O)O	C[C-](O)C(=O)O	368.9
cyano	CC(O)C#N	C[C-](O)C#N	377.1
acetyl	CC(=O)C(C)O	CC(=O)[C-](C)O	364.1

substituent	molecule	product	deprotonation enthalpy (kcal/mol)
fluoro	O=C1CCC1F	O=C1[CH-]CC1F	357.2
difluoromethyl	O=C1CCC1C(F)F	O=C1[CH-]CC1C(F)F	356.6
cyclopropyl	O=C1CCC1C1CC1	O=C1[CH-]CC1C1CC1	362.9
cyclobutyl	O=C1CCC1C1CCC1	O=C1[CH-]CC1C1CCC1	363.2
cyanomethyl	N#CCC1CCC1=O	N#CCC1C[CH-]C1=O	352.9
2-furyl	O=C1CCC1c1ccco1	O=C1[CH-]CC1c1ccco1	359.0
amino	NC1CCC1=O	NC1C[CH-]C1=O	363.3
silyl	O=C1CCC1[SiH3]	O=C1[CH-]CC1[SiH3]	361.2
trifluoromethoxy	O=C1CCC1OC(F)(F)F	O=C1[CH-]CC1OC(F)(F)F	351.3
ethynyl	C#CC1CCC1=O	C#CC1C[CH-]C1=O	358.8
dihydroxyboryl	O=C1CCC1B(O)O	O=C1[CH-]CC1B(O)O	357.2
methylthio	CSC1CCC1=O	CSC1C[CH-]C1=O	357.9